# Reaction thermochemistry (computed, isolated molecules, 298.15 K, machine-learned potential, ±0.6 kcal/mol)

| reaction | type | ΔH (kcal/mol) | ΔG (kcal/mol) | log10 K |
| --- | --- | --- | --- | --- |
| C#CCS(N)(=O)=O + [H][H] (hydrogen) → C=CCS(N)(=O)=O | hydrogenation of the C#C bond to C=C | -43.4 | -34.6 | 25.3 |
| C#CCS(N)(=O)=O + C (methane) → C#CC (propyne) + CS(N)(=O)=O | exchange of groups with methane | -1.4 | -2.5 | 1.8 |
| C#CCS(N)(=O)=O + C (methane) → C#C (acetylene) + CCS(N)(=O)=O | exchange of groups with methane | 2.7 | 2.9 | -2.1 |
| C#CCS(N)(=O)=O + ClCl (chlorine) → C#CC(Cl)S(N)(=O)=O + Cl (hydrogen chloride) | chlorination of a saturated carbon | -22.6 | -21.9 | 16.0 |
| C=CCCS(N)(=O)=O + O (water) → CC(O)CCS(N)(=O)=O | addition of water to the C=C bond | -14.1 | -0.9 | 0.7 |
| C=CCCS(N)(=O)=O + C (methane) → C=CCC (1-butene) + CS(N)(=O)=O | exchange of groups with methane | 3.3 | 1.4 | -1.0 |
| C=CCCS(N)(=O)=O + Cl (hydrogen chloride) → NS(=O)(=O)CCCCCl | addition of hydrogen chloride to the C=C bond | -15.0 | -3.4 | 2.5 |
| C=CCCS(N)(=O)=O + O (water) → NS(=O)(=O)CCCCO | addition of water to the C=C bond | -10.2 | 3.2 | -2.3 |
| C=CCS(N)(=O)=O + O (water) → NS(=O)(=O)CCCO | addition of water to the C=C bond | -11.0 | 1.7 | -1.2 |
| C=CCS(N)(=O)=O + BrBr (bromine) → NS(=O)(=O)CC(Br)CBr | addition of bromine to the C=C bond | -26.2 | -14.2 | 10.4 |
| C=CCS(N)(=O)=O + C=CC=C (1,3-butadiene) → NS(=O)(=O)CC1CC=CCC1 | Diels-Alder reaction with 1,3-butadiene | -39.7 | -24.6 | 18.0 |
| C=CCS(N)(=O)=O + [H][H] (hydrogen) → CCCS(N)(=O)=O | hydrogenation of the C=C bond | -30.9 | -22.2 | 16.3 |
| CC#CCS(N)(=O)=O + ClCl (chlorine) → NS(=O)(=O)CC#CCCl + Cl (hydrogen chloride) | chlorination of a saturated carbon | -23.8 | -22.5 | 16.5 |
| CC#CCS(N)(=O)=O + [H][H] (hydrogen) → CC=CCS(N)(=O)=O | hydrogenation of the C#C bond to C=C | -41.3 | -31.6 | 23.2 |
| CC#CCS(N)(=O)=O + C (methane) → C#CCS(N)(=O)=O + CC (ethane) | exchange of groups with methane | 7.7 | 8.0 | -5.9 |
| CC#CCS(N)(=O)=O + ClCl (chlorine) → CC#CC(Cl)S(N)(=O)=O + Cl (hydrogen chloride) | chlorination of a saturated carbon | -23.5 | -22.7 | 16.6 |
| CC(=O)CS(N)(=O)=O + C#N (hydrogen cyanide) → CC(O)(C#N)CS(N)(=O)=O | addition of hydrogen cyanide to the carbonyl group | -12.4 | -0.3 | 0.2 |
| CC(=O)CS(N)(=O)=O + C (methane) → CC(C)=O (acetone) + CS(N)(=O)=O | exchange of groups with methane | 0.8 | -1.9 | 1.4 |
| CC(=O)CS(N)(=O)=O + [H][H] (hydrogen) → CC(O)CS(N)(=O)=O | hydrogenation of the C=O bond | -17.2 | -8.1 | 5.9 |
| CC(=O)CS(N)(=O)=O + ClCl (chlorine) → NS(=O)(=O)CC(=O)CCl + Cl (hydrogen chloride) | chlorination of a saturated carbon | -24.2 | -23.6 | 17.3 |
| CCCS(N)(=O)=O + C (methane) → CCC (propane) + CS(N)(=O)=O | exchange of groups with methane | 3.6 | 2.1 | -1.5 |
| CCCS(N)(=O)=O + ClCl (chlorine) → CC(Cl)CS(N)(=O)=O + Cl (hydrogen chloride) | chlorination of a saturated carbon | -29.1 | -28.3 | 20.7 |
| CCCS(N)(=O)=O + ClCl (chlorine) → CCC(Cl)S(N)(=O)=O + Cl (hydrogen chloride) | chlorination of a saturated carbon | -26.1 | -25.3 | 18.6 |
| CCS(N)(=O)=O + C (methane) → CC (ethane) + CS(N)(=O)=O | exchange of groups with methane | 3.7 | 2.8 | -2.1 |
| CCS(N)(=O)=O + ClCl (chlorine) → NS(=O)(=O)CCCl + Cl (hydrogen chloride) | chlorination of a saturated carbon | -26.1 | -25.8 | 18.9 |
| CCS(N)(=O)=O + ClCl (chlorine) → CC(Cl)S(N)(=O)=O + Cl (hydrogen chloride) | chlorination of a saturated carbon | -25.8 | -25.2 | 18.4 |
| CN(C)CS(N)(=O)=O + ClCl (chlorine) → CN(CCl)CS(N)(=O)=O + Cl (hydrogen chloride) | chlorination of a saturated carbon | -32.8 | -32.6 | 23.9 |
| CN(C)CS(N)(=O)=O + ClCl (chlorine) → CN(C)C(Cl)S(N)(=O)=O + Cl (hydrogen chloride) | chlorination of a saturated carbon | -28.8 | -28.3 | 20.8 |